Computed conformers (isolated molecules, atoms numbered as in the SMILES, hydrogens last, ±0.4 kJ/mol)

**CC(=O)C/C=C\C(=O)OC[S@](C)=O**

conformer	shape	energy above the lowest (kJ/mol)
1	C1-C2-C4-C5 170°; C2-C4-C5-C6 -142°; C5-C6-C7-O8 157°; C6-C7-O9-C10 168°; C7-O9-C10-S11 -101°	0.0
2	C1-C2-C4-C5 171°; C2-C4-C5-C6 -163°; C5-C6-C7-O8 -18°; C6-C7-O9-C10 -168°; C7-O9-C10-S11 91°	3.5
3	C1-C2-C4-C5 167°; C2-C4-C5-C6 -85°; C5-C6-C7-O8 -156°; C6-C7-O9-C10 -174°; C7-O9-C10-S11 93°	3.7
4	C1-C2-C4-C5 159°; C2-C4-C5-C6 -72°; C5-C6-C7-O8 4°; C6-C7-O9-C10 -180°; C7-O9-C10-S11 -86°	4.5
5	C1-C2-C4-C5 -161°; C2-C4-C5-C6 71°; C5-C6-C7-O8 -2°; C6-C7-O9-C10 -179°; C7-O9-C10-S11 83°	5.7

**CC(=O)C/C=C\C(=O)OCc1ccc(N)cc1**

conformer	shape	energy above the lowest (kJ/mol)
1	C1-C2-C4-C5 178°; C2-C4-C5-C6 -177°; C5-C6-C7-O8 -2°; C6-C7-O9-C10 179°; C7-O9-C10-C11 -87°	0.0
2	C1-C2-C4-C5 77°; C2-C4-C5-C6 -99°; C5-C6-C7-O8 0°; C6-C7-O9-C10 -175°; C7-O9-C10-C11 84°	0.9
3	C1-C2-C4-C5 -176°; C2-C4-C5-C6 180°; C5-C6-C7-O8 -2°; C6-C7-O9-C10 -179°; C7-O9-C10-C11 178°	2.5
4	C1-C2-C4-C5 -177°; C2-C4-C5-C6 175°; C5-C6-C7-O8 3°; C6-C7-O9-C10 179°; C7-O9-C10-C11 -175°	2.6
5	C1-C2-C4-C5 156°; C2-C4-C5-C6 -73°; C5-C6-C7-O8 4°; C6-C7-O9-C10 -179°; C7-O9-C10-C11 -178°	3.8